Calculated dissociation curves (isolated molecules, molecules kept rigid in the shapes that they have in contact, zero with the same shapes far apart, machine-learned potential, ±0.1 kcal/mol):

C#C/C=C(/C)O and CN(C)C (trimethylamine), H···N

{"distance_angstrom": 1.44, "energy_kcal_per_mol": -2.7}
{"distance_angstrom": 1.64, "energy_kcal_per_mol": -9.2}
{"distance_angstrom": 1.84, "energy_kcal_per_mol": -10.6}
{"distance_angstrom": 2.04, "energy_kcal_per_mol": -9.8}
{"distance_angstrom": 2.24, "energy_kcal_per_mol": -8.4}
{"distance_angstrom": 2.54, "energy_kcal_per_mol": -6.1}
{"distance_angstrom": 2.84, "energy_kcal_per_mol": -4.3}
{"distance_angstrom": 3.34, "energy_kcal_per_mol": -2.3}
{"distance_angstrom": 3.84, "energy_kcal_per_mol": -1.3}
{"distance_angstrom": 4.84, "energy_kcal_per_mol": -0.5}
{"distance_angstrom": 5.84, "energy_kcal_per_mol": -0.2}
{"distance_angstrom": 7.84, "energy_kcal_per_mol": -0.1}

O=CCC(=O)O and Oc1ccccc1 (phenol), H···O

{"distance_angstrom": 1.44, "energy_kcal_per_mol": -4.7}
{"distance_angstrom": 1.64, "energy_kcal_per_mol": -10.2}
{"distance_angstrom": 1.84, "energy_kcal_per_mol": -11.3}
{"distance_angstrom": 2.04, "energy_kcal_per_mol": -10.7}
{"distance_angstrom": 2.24, "energy_kcal_per_mol": -9.4}
{"distance_angstrom": 2.54, "energy_kcal_per_mol": -7.2}
{"distance_angstrom": 2.84, "energy_kcal_per_mol": -5.4}
{"distance_angstrom": 3.34, "energy_kcal_per_mol": -3.2}
{"distance_angstrom": 3.84, "energy_kcal_per_mol": -2.0}
{"distance_angstrom": 4.84, "energy_kcal_per_mol": -0.8}
{"distance_angstrom": 5.84, "energy_kcal_per_mol": -0.4}
{"distance_angstrom": 7.84, "energy_kcal_per_mol": -0.1}

FC(F)C1C=C1 and CC(C)=O (acetone), C···O

{"distance_angstrom": 2.85, "energy_kcal_per_mol": -2.2}
{"distance_angstrom": 3.05, "energy_kcal_per_mol": -4.3}
{"distance_angstrom": 3.25, "energy_kcal_per_mol": -4.7}
{"distance_angstrom": 3.45, "energy_kcal_per_mol": -4.5}
{"distance_angstrom": 3.65, "energy_kcal_per_mol": -4.0}
{"distance_angstrom": 3.95, "energy_kcal_per_mol": -3.1}
{"distance_angstrom": 4.25, "energy_kcal_per_mol": -2.4}
{"distance_angstrom": 4.75, "energy_kcal_per_mol": -1.6}
{"distance_angstrom": 5.25, "energy_kcal_per_mol": -1.1}
{"distance_angstrom": 6.25, "energy_kcal_per_mol": -0.6}
{"distance_angstrom": 7.25, "energy_kcal_per_mol": -0.3}
{"distance_angstrom": 9.25, "energy_kcal_per_mol": -0.2}

C[C@@H](N)Cl and COC=O (methyl formate), Cl···C

{"distance_angstrom": 3.17, "energy_kcal_per_mol": -2.9}
{"distance_angstrom": 3.37, "energy_kcal_per_mol": -5.5}
{"distance_angstrom": 3.57, "energy_kcal_per_mol": -6.1}
{"distance_angstrom": 3.77, "energy_kcal_per_mol": -5.8}
{"distance_angstrom": 3.97, "energy_kcal_per_mol": -5.1}
{"distance_angstrom": 4.27, "energy_kcal_per_mol": -3.9}
{"distance_angstrom": 4.57, "energy_kcal_per_mol": -2.9}
{"distance_angstrom": 5.07, "energy_kcal_per_mol": -1.8}
{"distance_angstrom": 5.57, "energy_kcal_per_mol": -1.1}
{"distance_angstrom": 6.57, "energy_kcal_per_mol": -0.5}
{"distance_angstrom": 7.57, "energy_kcal_per_mol": -0.2}
{"distance_angstrom": 9.57, "energy_kcal_per_mol": -0.1}

C[C@@](N)(O)CN and CC#N (acetonitrile), N···C

{"distance_angstrom": 2.87, "energy_kcal_per_mol": -2.4}
{"distance_angstrom": 3.07, "energy_kcal_per_mol": -4.2}
{"distance_angstrom": 3.27, "energy_kcal_per_mol": -4.6}
{"distance_angstrom": 3.47, "energy_kcal_per_mol": -4.3}
{"distance_angstrom": 3.67, "energy_kcal_per_mol": -3.9}
{"distance_angstrom": 3.97, "energy_kcal_per_mol": -3.0}
{"distance_angstrom": 4.27, "energy_kcal_per_mol": -2.3}
{"distance_angstrom": 4.77, "energy_kcal_per_mol": -1.5}
{"distance_angstrom": 5.27, "energy_kcal_per_mol": -1.0}
{"distance_angstrom": 6.27, "energy_kcal_per_mol": -0.5}
{"distance_angstrom": 7.27, "energy_kcal_per_mol": -0.3}
{"distance_angstrom": 9.27, "energy_kcal_per_mol": -0.1}

C/C(O)=C/Br and CC (ethane), Br···C

{"distance_angstrom": 3.75, "energy_kcal_per_mol": -1.3}
{"distance_angstrom": 3.95, "energy_kcal_per_mol": -2.1}
{"distance_angstrom": 4.15, "energy_kcal_per_mol": -2.3}
{"distance_angstrom": 4.35, "energy_kcal_per_mol": -2.2}
{"distance_angstrom": 4.55, "energy_kcal_per_mol": -1.9}
{"distance_angstrom": 4.85, "energy_kcal_per_mol": -1.5}
{"distance_angstrom": 5.15, "energy_kcal_per_mol": -1.1}
{"distance_angstrom": 5.65, "energy_kcal_per_mol": -0.7}
{"distance_angstrom": 6.15, "energy_kcal_per_mol": -0.4}
{"distance_angstrom": 7.15, "energy_kcal_per_mol": -0.1}
{"distance_angstrom": 8.15, "energy_kcal_per_mol": -0.1}
{"distance_angstrom": 10.15, "energy_kcal_per_mol": 0.0}